# Tautomeric equilibria (calculated, isolated molecules, 298.15 K, machine-learned potential, ±1.7 kJ/mol)

tautomer A: tautomer B, ΔH (A to B) (kJ/mol), ΔG (A to B) (kJ/mol), B at equilibrium (%)
CC(O)=CC(=O)C1CC1: CC(=O)C=C(O)C1CC1, 13.3, 10.9, 1
C=C(O)CC(O)=C1CC1: CC(=O)C=C(O)C1CC1, -144.2, -143.9, >99
CC(=O)CC(=O)C1CC1: CC(=O)C=C(O)C1CC1, -4.1, -0.8, 58
C=C(O)C=C(O)C1CC1: CC(=O)C=C(O)C1CC1, -81.1, -82.4, >99